## Calculated effects of one substituent (gas phase, 298.15 K, ±0.5 kcal/mol)

### Bond dissociation enthalpy

substituent	molecule	product	bond dissociation enthalpy (kcal/mol)
dimethylamino	C#Cc1cccc2ccc(N(C)C)cc12	C#Cc1cc[c]c2ccc(N(C)C)cc12 + [H]	113.0
mercapto	C#Cc1cccc2ccc(S)cc12	C#Cc1cc[c]c2ccc(S)cc12 + [H]	113.1
cyclopropyl	C#Cc1cccc2ccc(C3CC3)cc12	C#Cc1cc[c]c2ccc(C3CC3)cc12 + [H]	113.2
isopropyl	C#Cc1cccc2ccc(C(C)C)cc12	C#Cc1cc[c]c2ccc(C(C)C)cc12 + [H]	113.2
aminomethyl	C#Cc1cccc2ccc(CN)cc12	C#Cc1cc[c]c2ccc(CN)cc12 + [H]	113.2
phenyl	C#Cc1cccc2ccc(-c3ccccc3)cc12	C#Cc1cc[c]c2ccc(-c3ccccc3)cc12 + [H]	113.3
methylthio	C#Cc1cccc2ccc(SC)cc12	C#Cc1cc[c]c2ccc(SC)cc12 + [H]	113.3
hydroxymethyl	C#Cc1cccc2ccc(CO)cc12	C#Cc1cc[c]c2ccc(CO)cc12 + [H]	113.3
vinyl	C#Cc1cccc2ccc(C=C)cc12	C#Cc1cc[c]c2ccc(C=C)cc12 + [H]	113.3
acetamido	C#Cc1cccc2ccc(NC(C)=O)cc12	C#Cc1cc[c]c2ccc(NC(C)=O)cc12 + [H]	113.3
fluoro	C#Cc1cccc2ccc(F)cc12	C#Cc1cc[c]c2ccc(F)cc12 + [H]	113.3
acetoxy	C#Cc1cccc2ccc(OC(C)=O)cc12	C#Cc1cc[c]c2ccc(OC(C)=O)cc12 + [H]	113.4
ethynyl	C#Cc1ccc2cccc(C#C)c2c1	C#Cc1ccc2[c]ccc(C#C)c2c1 + [H]	113.4
bromo	C#Cc1cccc2ccc(Br)cc12	C#Cc1cc[c]c2ccc(Br)cc12 + [H]	113.5
carbamoyl	C#Cc1cccc2ccc(C(N)=O)cc12	C#Cc1cc[c]c2ccc(C(N)=O)cc12 + [H]	113.5
acetyl	C#Cc1cccc2ccc(C(C)=O)cc12	C#Cc1cc[c]c2ccc(C(C)=O)cc12 + [H]	113.5
carboxy	C#Cc1cccc2ccc(C(=O)O)cc12	C#Cc1cc[c]c2ccc(C(=O)O)cc12 + [H]	113.5
trifluoromethyl	C#Cc1cccc2ccc(C(F)(F)F)cc12	C#Cc1cc[c]c2ccc(C(F)(F)F)cc12 + [H]	113.6
methylsulfonyl	C#Cc1cccc2ccc(S(C)(=O)=O)cc12	C#Cc1cc[c]c2ccc(S(C)(=O)=O)cc12 + [H]	113.6
cyano	C#Cc1cccc2ccc(C#N)cc12	C#Cc1cc[c]c2ccc(C#N)cc12 + [H]	113.7

substituent	molecule	product	bond dissociation enthalpy (kcal/mol)
cyclopropyl	FCCCCC1CC1	[CH2]F + [CH2]CCC1CC1	91.6
amino	NCCCCF	[CH2]CCN + [CH2]F	91.8
hydroxymethyl	OCCCCCF	[CH2]CCCO + [CH2]F	91.9
H	CCCCF	[CH2]CC + [CH2]F	91.9
ethyl	CCCCCCF	[CH2]CCCC + [CH2]F	91.9
aminomethyl	NCCCCCF	[CH2]CCCN + [CH2]F	91.9
mercapto	FCCCCS	[CH2]F + [CH2]CCS	92.0
isopropyl	CC(C)CCCCF	[CH2]CCC(C)C + [CH2]F	92.0
vinyl	C=CCCCCF	[CH2]CCC=C + [CH2]F	92.0
tert-butyl	CC(C)(C)CCCCF	[CH2]CCC(C)(C)C + [CH2]F	92.1
methylthio	CSCCCCF	[CH2]CCSC + [CH2]F	92.1
phenyl	FCCCCc1ccccc1	[CH2]F + [CH2]CCc1ccccc1	92.2
formyl	O=CCCCCF	[CH2]CCC=O + [CH2]F	92.3
dimethylamino	CN(C)CCCCF	[CH2]CCN(C)C + [CH2]F	92.3
hydroxy	OCCCCF	[CH2]CCO + [CH2]F	92.4
acetoxy	CC(=O)OCCCCF	[CH2]CCOC(C)=O + [CH2]F	92.4
carboxy	O=C(O)CCCCF	[CH2]CCC(=O)O + [CH2]F	92.4
fluoro	FCCCCF	[CH2]F + [CH2]CCF	92.4
nitro	O=[N+]([O-])CCCCF	[CH2]CC[N+](=O)[O-] + [CH2]F	92.4
methoxycarbonyl	COC(=O)CCCCF	[CH2]CCC(=O)OC + [CH2]F	92.7

### Deprotonation enthalpy

substituent	molecule	product	deprotonation enthalpy (kcal/mol)
cyano	N#Cc1ccc([N+](=O)[O-])[nH]1	N#Cc1ccc([N+](=O)[O-])[n-]1	318.5
methylsulfonyl	CS(=O)(=O)c1ccc([N+](=O)[O-])[nH]1	CS(=O)(=O)c1ccc([N+](=O)[O-])[n-]1	318.7
trifluoromethyl	O=[N+]([O-])c1ccc(C(F)(F)F)[nH]1	O=[N+]([O-])c1ccc(C(F)(F)F)[n-]1	322.8
methylsulfinyl	CS(=O)c1ccc([N+](=O)[O-])[nH]1	CS(=O)c1ccc([N+](=O)[O-])[n-]1	323.5
formyl	O=Cc1ccc([N+](=O)[O-])[nH]1	O=Cc1ccc([N+](=O)[O-])[n-]1	324.0
carbamoyl	NC(=O)c1ccc([N+](=O)[O-])[nH]1	NC(=O)c1ccc([N+](=O)[O-])[n-]1	324.1
bromo	O=[N+]([O-])c1ccc(Br)[nH]1	O=[N+]([O-])c1ccc(Br)[n-]1	325.6
hydroxy	O=[N+]([O-])c1ccc(O)[nH]1	O=[N+]([O-])c1ccc(O)[n-]1	329.5
dihydroxyboryl	O=[N+]([O-])c1ccc(B(O)O)[nH]1	O=[N+]([O-])c1ccc(B(O)O)[n-]1	329.7
phenyl	O=[N+]([O-])c1ccc(-c2ccccc2)[nH]1	O=[N+]([O-])c1ccc(-c2ccccc2)[n-]1	330.1
fluoromethyl	O=[N+]([O-])c1ccc(CF)[nH]1	O=[N+]([O-])c1ccc(CF)[n-]1	330.1
mercapto	O=[N+]([O-])c1ccc(S)[nH]1	O=[N+]([O-])c1ccc(S)[n-]1	330.3
methylthio	CSc1ccc([N+](=O)[O-])[nH]1	CSc1ccc([N+](=O)[O-])[n-]1	330.8
methoxy	COc1ccc([N+](=O)[O-])[nH]1	COc1ccc([N+](=O)[O-])[n-]1	331.7
propynyl	CC#Cc1ccc([N+](=O)[O-])[nH]1	CC#Cc1ccc([N+](=O)[O-])[n-]1	333.2
benzyl	O=[N+]([O-])c1ccc(Cc2ccccc2)[nH]1	O=[N+]([O-])c1ccc(Cc2ccccc2)[n-]1	334.1
cyclopropyl	O=[N+]([O-])c1ccc(C2CC2)[nH]1	O=[N+]([O-])c1ccc(C2CC2)[n-]1	334.9
H	O=[N+]([O-])c1ccc[nH]1	O=[N+]([O-])c1ccc[n-]1	336.4
ethyl	CCc1ccc([N+](=O)[O-])[nH]1	CCc1ccc([N+](=O)[O-])[n-]1	336.6